**Calculated electron affinities of radicals (gas phase, 298.15 K, ±0.5 kcal/mol)**

{"radical": "CC#CCC(C[NH])C(C)C", "anion": "CC#CCC(C[NH-])C(C)C", "electron_affinity_kcal_per_mol": 20.7}
{"radical": "CC#CC(C)C[NH]", "anion": "CC#CC(C)C[NH-]", "electron_affinity_kcal_per_mol": 20.9}
{"radical": "CC#CCC(C[NH])C(C)(C)C", "anion": "CC#CCC(C[NH-])C(C)(C)C", "electron_affinity_kcal_per_mol": 22.4}
{"radical": "C=CCCC(F)C[NH]", "anion": "C=CCCC(F)C[NH-]", "electron_affinity_kcal_per_mol": 26.1}
{"radical": "CC(=O)C(C)C[NH]", "anion": "CC(=O)C(C)C[NH-]", "electron_affinity_kcal_per_mol": 28.2}
{"radical": "CC(=O)CCC(C[NH])C1CO1", "anion": "CC(=O)CCC(C[NH-])C1CO1", "electron_affinity_kcal_per_mol": 28.4}
{"radical": "CC(=O)C(C[NH])Cc1ccccc1", "anion": "CC(=O)C(C[NH-])Cc1ccccc1", "electron_affinity_kcal_per_mol": 30.2}
{"radical": "CC#CCC(Br)C[NH]", "anion": "CC#CCC(Br)C[NH-]", "electron_affinity_kcal_per_mol": 32.9}
{"radical": "CC(=O)NC(C)C[NH]", "anion": "CC(=O)NC(C)C[NH-]", "electron_affinity_kcal_per_mol": 34.0}
{"radical": "C[C](CN)C(C)=O", "anion": "CC(=O)[C-](C)CN", "electron_affinity_kcal_per_mol": 36.4}
{"radical": "[CH2]C(=O)NC(C)CN", "anion": "[CH2-]C(=O)NC(C)CN", "electron_affinity_kcal_per_mol": 38.4}
{"radical": "[CH2]C(=O)NCC(CN)CCO", "anion": "[CH2-]C(=O)NCC(CN)CCO", "electron_affinity_kcal_per_mol": 43.8}
{"radical": "CC(=O)[C](CN)Cc1ccccc1", "anion": "CC(=O)[C-](CN)Cc1ccccc1", "electron_affinity_kcal_per_mol": 44.7}
{"radical": "[CH2]C(=O)C(C)CN", "anion": "[CH2-]C(=O)C(C)CN", "electron_affinity_kcal_per_mol": 47.4}
{"radical": "CC(=O)[CH]CC(CN)C1CO1", "anion": "CC(=O)[CH-]CC(CN)C1CO1", "electron_affinity_kcal_per_mol": 48.9}
{"radical": "[CH2]C(=O)CCC(CN)C1CO1", "anion": "[CH2-]C(=O)CCC(CN)C1CO1", "electron_affinity_kcal_per_mol": 49.4}
{"radical": "[CH2]C(=O)C(CN)Cc1ccccc1", "anion": "[CH2-]C(=O)C(CN)Cc1ccccc1", "electron_affinity_kcal_per_mol": 52.0}
{"radical": "[CH2]C(=O)CCC(Br)CN", "anion": "[CH2-]C(=O)CCC(Br)CN", "electron_affinity_kcal_per_mol": 53.7}
{"radical": "CC(=O)[CH]CC(Br)CN", "anion": "CC(=O)[CH-]CC(Br)CN", "electron_affinity_kcal_per_mol": 54.6}
{"radical": "CC(=O)NCC(CN)CC[O]", "anion": "CC(=O)NCC(CN)CC[O-]", "electron_affinity_kcal_per_mol": 54.7}
{"radical": "CC(=O)[N]C(C)CN", "anion": "CC(=O)[N-]C(C)CN", "electron_affinity_kcal_per_mol": 65.6}
{"radical": "CC(=O)[N]CC(CN)CCO", "anion": "CC(=O)[N-]CC(CN)CCO", "electron_affinity_kcal_per_mol": 68.8}